Conformers, calculated (gas phase, atoms numbered as in the SMILES, hydrogens last, from a machine-learned potential, ±0.4 kJ/mol)

**CS(=O)(=O)[C@H]1NC[C@H](CN)N1**

conformer: shape, energy above the lowest (kJ/mol)
1: C1-S2-C5-N6 179°; C7-C8-C9-N10 -68°; C8-C9-N10-H22 -176°; hydrogen bond N11-H···N10 2.21 Å, 0.0
2: C1-S2-C5-N6 64°; C7-C8-C9-N10 -174°; C8-C9-N10-H22 -175°, 3.5
3: C1-S2-C5-N6 63°; C7-C8-C9-N10 -59°; C8-C9-N10-H22 69°, 4.8
4: C1-S2-C5-N6 62°; C7-C8-C9-N10 65°; C8-C9-N10-H22 67°, 5.3
5: C1-S2-C5-N6 178°; C7-C8-C9-N10 67°; C8-C9-N10-H22 -174°, 9.3

**CC(C)(C)BCCCO**

1: C1-C2-B5-C6 25°; C2-B5-C6-C7 155°; B5-C6-C7-C8 -65°; C6-C7-C8-O9 -61°; C7-C8-O9-H26 -178°, 0.0
2: C1-C2-B5-C6 -16°; C2-B5-C6-C7 -158°; B5-C6-C7-C8 -168°; C6-C7-C8-O9 61°; C7-C8-O9-H26 65°, 1.8
3: C1-C2-B5-C6 1°; C2-B5-C6-C7 178°; B5-C6-C7-C8 177°; C6-C7-C8-O9 -62°; C7-C8-O9-H26 179°, 2.1

**CN(/C=C/CCO)CO**

1: C1-N2-C3-C4 6°; C3-C4-C5-C6 -105°; C4-C5-C6-O7 62°; C5-C6-O7-H19 -49°; C1-N2-C8-O9 63°, 0.0
2: C1-N2-C3-C4 -9°; C3-C4-C5-C6 -105°; C4-C5-C6-O7 62°; C5-C6-O7-H19 -49°; C1-N2-C8-O9 -68°, 5.7
3: C1-N2-C3-C4 -7°; C3-C4-C5-C6 -118°; C4-C5-C6-O7 -175°; C5-C6-O7-H19 -63°; C1-N2-C8-O9 -64°, 7.8
4: C1-N2-C3-C4 -6°; C3-C4-C5-C6 2°; C4-C5-C6-O7 -67°; C5-C6-O7-H19 -170°; C1-N2-C8-O9 -65°, 10.9
5: C1-N2-C3-C4 -10°; C3-C4-C5-C6 -117°; C4-C5-C6-O7 -179°; C5-C6-O7-H19 61°; C1-N2-C8-O9 -68°, 15.3

**CC(=O)NC[C@H](C)c1nnn([C@H](CN)c2cn[nH]n2)n1**

1: C1-C2-N4-C5 167°; C2-N4-C5-C6 -89°; N4-C5-C6-C7 179°; C5-C6-C8-N9 -86°; N10-N11-C12-C13 100°; hydrogen bond N14-H···O3 2.04 Å, 0.0
2: C1-C2-N4-C5 3°; C2-N4-C5-C6 103°; N4-C5-C6-C7 173°; C5-C6-C8-N9 -145°; N10-N11-C12-C13 -152°; hydrogen bond N4-H···N19 2.03 Å; hydrogen bond N18-H···O3 1.99 Å, 5.8
3: C1-C2-N4-C5 180°; C2-N4-C5-C6 -102°; N4-C5-C6-C7 59°; C5-C6-C8-N9 10°; N10-N11-C12-C13 -122°, 8.4
4: C1-C2-N4-C5 -174°; C2-N4-C5-C6 80°; N4-C5-C6-C7 -175°; C5-C6-C8-N9 5°; N10-N11-C12-C13 -112°, 10.0
5: C1-C2-N4-C5 -175°; C2-N4-C5-C6 81°; N4-C5-C6-C7 -178°; C5-C6-C8-N9 -168°; N10-N11-C12-C13 -115°, 14.6

**CC(=O)NC[C@H](C)c1nnn([C@@H](CN)c2cn[nH]n2)n1**

1: C1-C2-N4-C5 -176°; C2-N4-C5-C6 82°; N4-C5-C6-C7 -174°; C5-C6-C8-N9 0°; N10-N11-C12-C13 116°, 0.0
2: C1-C2-N4-C5 177°; C2-N4-C5-C6 -102°; N4-C5-C6-C7 58°; C5-C6-C8-N9 19°; N10-N11-C12-C13 121°, 3.7
3: C1-C2-N4-C5 -174°; C2-N4-C5-C6 79°; N4-C5-C6-C7 -178°; C5-C6-C8-N9 11°; N10-N11-C12-C13 119°, 6.2
4: C1-C2-N4-C5 -174°; C2-N4-C5-C6 81°; N4-C5-C6-C7 -177°; C5-C6-C8-N9 8°; N10-N11-C12-C13 120°, 8.1
5: C1-C2-N4-C5 -178°; C2-N4-C5-C6 -78°; N4-C5-C6-C7 -59°; C5-C6-C8-N9 54°; N10-N11-C12-C13 -62°, 15.2

**CCC[C@H](Cl)Br**

1: C1-C2-C3-C4 -177°; C2-C3-C4-Cl5 -64°, 0.0
2: C1-C2-C3-C4 -60°; C2-C3-C4-Cl5 -61°, 0.8
3: C1-C2-C3-C4 178°; C2-C3-C4-Cl5 60°, 0.8
4: C1-C2-C3-C4 -65°; C2-C3-C4-Cl5 75°, 9.6
5: C1-C2-C3-C4 -100°; C2-C3-C4-Cl5 59°, 10.2